## Vibrations (computed, isolated molecules, harmonic)

### C=CC/C=C/C=C/C=C\Br, C9H11Br

Harmonic vibrations (cm^-1): 26, 48, 72, 91, 100, 155, 210, 250, 268, 355, 392, 452, 477, 490, 596, 663, 706, 715, 821, 885, 907, 932, 937, 949, 968, 1020, 1020, 1065, 1103, 1133, 1176, 1208, 1237, 1274, 1301, 1320, 1324, 1329, 1340, 1378, 1456, 1480, 1610, 1670, 1687, 1698, 3027, 3075, 3138, 3140, 3142, 3148, 3152, 3154, 3172, 3236, 3236
Zero-point energy: 107.1 kcal/mol
Entropy at 298.15 K (vibrations below 60 cm^-1 counted as 60): 457.5 J/(mol K)
Rotational constants (GHz): 3.800, 0.194, 0.188

### C=CC/C=C/C=C\C=C\Br, C9H11Br

Harmonic vibrations (cm^-1): 28, 50, 76, 102, 113, 166, 181, 209, 266, 335, 369, 385, 478, 494, 614, 674, 752, 784, 819, 853, 903, 938, 946, 947, 981, 1011, 1020, 1042, 1072, 1133, 1172, 1218, 1240, 1269, 1295, 1308, 1320, 1337, 1349, 1445, 1456, 1481, 1602, 1659, 1686, 1697, 3028, 3076, 3140, 3142, 3152, 3155, 3162, 3173, 3193, 3213, 3237
Zero-point energy: 107.1 kcal/mol
Entropy at 298.15 K (vibrations below 60 cm^-1 counted as 60): 459.7 J/(mol K)
Rotational constants (GHz): 2.615, 0.201, 0.190

### CS(=O)(=O)CC(=O)/C=C(/O)[N+](=O)[O-], C5H7NO6S

Harmonic vibrations (cm^-1): 33, 47, 59, 101, 128, 142, 144, 198, 246, 279, 333, 358, 382, 422, 450, 454, 486, 503, 523, 590, 635, 684, 748, 774, 787, 828, 863, 903, 924, 982, 992, 1098, 1185, 1193, 1221, 1233, 1304, 1358, 1370, 1382, 1391, 1440, 1459, 1465, 1612, 1753, 1758, 3064, 3090, 3163, 3172, 3182, 3207, 3682
Zero-point energy: 85.5 kcal/mol
Entropy at 298.15 K (vibrations below 60 cm^-1 counted as 60): 482.4 J/(mol K)
Rotational constants (GHz): 1.490, 0.378, 0.373

### O=C(/C=C/C(F)F)OCc1cccs1, C9H8F2O2S

Harmonic vibrations (cm^-1): 21, 33, 37, 67, 107, 117, 129, 199, 222, 264, 328, 355, 421, 435, 496, 539, 571, 617, 637, 707, 719, 726, 744, 766, 860, 875, 891, 910, 928, 996, 1002, 1017, 1068, 1098, 1100, 1110, 1168, 1196, 1214, 1262, 1285, 1322, 1334, 1378, 1400, 1404, 1427, 1472, 1491, 1578, 1730, 1785, 3095, 3105, 3156, 3196, 3199, 3219, 3231, 3256
Zero-point energy: 98.7 kcal/mol
Entropy at 298.15 K (vibrations below 60 cm^-1 counted as 60): 491.1 J/(mol K)
Rotational constants (GHz): 1.486, 0.212, 0.206

### O=C(Nc1ccccc1)NC1(C(F)(F)F)CC1, C11H11F3N2O

Harmonic vibrations (cm^-1): 9, 27, 46, 54, 78, 112, 176, 220, 237, 246, 291, 318, 344, 377, 412, 428, 442, 463, 501, 513, 528, 574, 605, 624, 656, 702, 705, 757, 765, 777, 797, 844, 879, 916, 918, 968, 981, 983, 1004, 1013, 1025, 1053, 1064, 1087, 1106, 1112, 1173, 1173, 1192, 1201, 1208, 1222, 1272, 1305, 1348, 1356, 1364, 1417, 1465, 1474, 1480, 1512, 1537, 1587, 1650, 1655, 1773, 3161, 3164, 3165, 3186, 3196, 3210, 3255, 3255, 3266, 3641, 3646
Zero-point energy: 133.3 kcal/mol
Entropy at 298.15 K (vibrations below 60 cm^-1 counted as 60): 518.0 J/(mol K)
Rotational constants (GHz): 0.982, 0.251, 0.230